## Reaction enthalpies from bond strengths (computed, isolated molecules, 298.15 K, bond dissociation enthalpies in kcal/mol, from a machine-learned potential, ±0.5 kcal/mol)

C=CCC1C=C(C)C1 + hydrogen peroxide, OO → C=CCC1C=C(O)C1 + methanol, CO; broken C-C in C=CCC1C=C(C)C1 104.3, O-O in hydrogen peroxide, OO 50.1; formed C-O in C=CCC1C=C(O)C1 113.5, C-O in methanol, CO 91.8; ΔH 154.4 - 205.3 = -50.9 kcal/mol